Proton affinities, computed (isolated molecules, 298.15 K, machine-learned potential, ±0.5 kcal/mol)

C=CCN(C=O)CC(F)F

ion formed	atom	proton affinity (kcal/mol)
C=CCN(C=[OH+])CC(F)F	O	207.2

C=CCN(C=O)CCO

ion formed	atom	proton affinity (kcal/mol)
C=CCN(C=[OH+])CCO	O	220.5

C=CCN(C=O)CF

ion formed	atom	proton affinity (kcal/mol)
C=CCN(C=[OH+])CF	O	203.6

CC#CCN(C)C=O

ion formed	atom	proton affinity (kcal/mol)
CC#CCN(C)C=[OH+]	O	213.4